**Computed conformers (isolated molecules, atoms numbered as in the SMILES, hydrogens last, ±0.4 kJ/mol)**

**C[C@@H]([C@@H]1C[C@@H]2[C@@H]1NN[C@H]2F)C(C)(C)Oc1nnn(/C=N/O)n1**

| conformer | shape | relative energy (kJ/mol) |
| --- | --- | --- |
| 1 | C1-C2-C3-C4 -76°; C1-C2-C11-C12 46°; C2-C11-O14-C15 176°; C11-O14-C15-N16 -179°; N17-N18-C19-N20 180° | 0.0 |
| 2 | C1-C2-C3-C4 -50°; C1-C2-C11-C12 -50°; C2-C11-O14-C15 66°; C11-O14-C15-N16 173°; N17-N18-C19-N20 177° | 10.7 |
| 3 | C1-C2-C3-C4 -45°; C1-C2-C11-C12 62°; C2-C11-O14-C15 -178°; C11-O14-C15-N16 -6°; N17-N18-C19-N20 -180° | 11.0 |
| 4 | C1-C2-C3-C4 -46°; C1-C2-C11-C12 -51°; C2-C11-O14-C15 -178°; C11-O14-C15-N16 -1°; N17-N18-C19-N20 5° | 14.6 |

**C[C@@H]([C@@H]1C[C@@H]2[C@H]1NN[C@H]2F)C(C)(C)Oc1nnn(/C=N/O)n1**

| conformer | shape | relative energy (kJ/mol) |
| --- | --- | --- |
| 1 | C1-C2-C3-C4 -65°; C1-C2-C11-C12 49°; C2-C11-O14-C15 169°; C11-O14-C15-N16 -167°; N17-N18-C19-N20 179° | 0.0 |
| 2 | C1-C2-C3-C4 -54°; C1-C2-C11-C12 -54°; C2-C11-O14-C15 -175°; C11-O14-C15-N16 -7°; N17-N18-C19-N20 179° | 6.5 |
| 3 | C1-C2-C3-C4 45°; C1-C2-C11-C12 174°; C2-C11-O14-C15 179°; C11-O14-C15-N16 -1°; N17-N18-C19-N20 -180° | 9.6 |
| 4 | C1-C2-C3-C4 46°; C1-C2-C11-C12 177°; C2-C11-O14-C15 177°; C11-O14-C15-N16 6°; N17-N18-C19-N20 -4° | 14.2 |
| 5 | C1-C2-C3-C4 -51°; C1-C2-C11-C12 -174°; C2-C11-O14-C15 -174°; C11-O14-C15-N16 99°; N17-N18-C19-N20 -2° | 21.7 |

**C[C@@H]([C@@H]1C[C@H]2[C@@H]1NN[C@H]2F)C(C)(C)Oc1nnn(/C=N/O)n1**

| conformer | shape | relative energy (kJ/mol) |
| --- | --- | --- |
| 1 | C1-C2-C3-C4 -59°; C1-C2-C11-C12 60°; C2-C11-O14-C15 178°; C11-O14-C15-N16 2°; N17-N18-C19-N20 180° | 0.0 |
| 2 | C1-C2-C3-C4 -47°; C1-C2-C11-C12 59°; C2-C11-O14-C15 177°; C11-O14-C15-N16 6°; N17-N18-C19-N20 -179° | 3.9 |
| 3 | C1-C2-C3-C4 -52°; C1-C2-C11-C12 -53°; C2-C11-O14-C15 -175°; C11-O14-C15-N16 -8°; N17-N18-C19-N20 -180° | 10.8 |
| 4 | C1-C2-C3-C4 -47°; C1-C2-C11-C12 -173°; C2-C11-O14-C15 59°; C11-O14-C15-N16 21°; N17-N18-C19-N20 -4° | 13.3 |
| 5 | C1-C2-C3-C4 64°; C1-C2-C11-C12 59°; C2-C11-O14-C15 -179°; C11-O14-C15-N16 -1°; N17-N18-C19-N20 -180° | 16.0 |